## Enthalpies of homolysis (calculated, gas phase, 298.15 K, ±0.02 eV)

### CC(C)(C)C1CCCC(C#N)C1

bond: radicals formed | enthalpy of homolysis (eV)
C-C: methyl radical ([CH3]) + C[C](C)C1CCCC(C#N)C1 | 3.717
C-C: tert-butyl radical (C[C](C)C) + N#CC1C[CH]CCC1 | 3.620
C-C: CC(C)(C)C1C[CH]CCC1 + [C]#N | 5.239
C-H: [CH2]C(C)(C)C1CCCC(C#N)C1 + hydrogen atom ([H]) | 4.400
C-H: CC(C)(C)[C]1CCCC(C#N)C1 + hydrogen atom ([H]) | 4.229
C-H: CC(C)(C)C1[CH]CCC(C#N)C1 + hydrogen atom ([H]) | 4.276
C-H: CC(C)(C)C1C[CH]CC(C#N)C1 + hydrogen atom ([H]) | 4.297
C-H: CC(C)(C)C1CC[CH]C(C#N)C1 + hydrogen atom ([H]) | 4.355
C-H: CC(C)(C)C1CCC[C](C#N)C1 + hydrogen atom ([H]) | 3.916
C-H: CC(C)(C)C1[CH]C(C#N)CCC1 + hydrogen atom ([H]) | 4.327

### NC(=O)c1coc(Cc2ccccc2)n1

C-N: amino radical ([NH2]) + O=[C]c1coc(Cc2ccccc2)n1 | 4.471
C-C: N[C]=O + [c]1coc(Cc2ccccc2)n1 | 4.788
C-C: NC(=O)c1co[c]n1 + benzyl radical ([CH2]c1ccccc1) | 4.373
C-C: [CH2]c1nc(C(N)=O)co1 + phenyl radical ([c]1ccccc1) | 3.938
N-H: [NH]C(=O)c1coc(Cc2ccccc2)n1 + hydrogen atom ([H]) | 5.015
C-H: NC(=O)c1[c]oc(Cc2ccccc2)n1 + hydrogen atom ([H]) | 5.321
C-H: NC(=O)c1coc([CH]c2ccccc2)n1 + hydrogen atom ([H]) | 3.486
C-H: NC(=O)c1coc(Cc2[c]cccc2)n1 + hydrogen atom ([H]) | 4.894
C-H: NC(=O)c1coc(Cc2c[c]ccc2)n1 + hydrogen atom ([H]) | 4.890
C-H: NC(=O)c1coc(Cc2cc[c]cc2)n1 + hydrogen atom ([H]) | 4.902